Vibrations of CC(C)(C)[C@@H]1CCC[C@@H]2SCCC[C@@H]21, C13H24S, calculated (isolated molecules, harmonic)

Frequencies (harmonic, cm-1): 82, 95, 138, 150, 178, 212, 223, 253, 267, 296, 300, 312, 322, 333, 341, 360, 381, 398, 445, 451, 489, 523, 575, 631, 693, 744, 773, 810, 836, 857, 882, 904, 931, 940, 943, 951, 955, 961, 999, 1015, 1025, 1041, 1051, 1068, 1083, 1107, 1117, 1137, 1163, 1173, 1196, 1221, 1243, 1262, 1270, 1278, 1283, 1291, 1319, 1328, 1334, 1341, 1354, 1372, 1382, 1383, 1390, 1397, 1401, 1405, 1420, 1433, 1475, 1482, 1486, 1489, 1491, 1494, 1495, 1505, 1509, 1514, 1519, 1525, 2967, 3017, 3023, 3024, 3024, 3027, 3032, 3036, 3038, 3041, 3043, 3048, 3072, 3073, 3082, 3091, 3095, 3100, 3102, 3104, 3105, 3109, 3112, 3135
Zero-point energy: 219.7 kcal/mol
Entropy at 298.15 K (vibrations below 60 cm^-1 counted as 60): 482.1 J/(mol K)
Rotational constants (GHz): 1.009, 0.430, 0.366